# Computed reaction enthalpies from bond strengths (gas phase, 298.15 K, bond dissociation enthalpies in kcal/mol, from a machine-learned potential, ±0.5 kcal/mol)

CC(C)CC(=O)OCN + [H][H] (hydrogen) -> CC(C)CC(=O)O + CN (methylamine); broken O-C in CC(C)CC(=O)OCN 86.9, H-H in [H][H] (hydrogen) 104.1; formed O-H in CC(C)CC(=O)O 109.4, C-H in CN (methylamine) 92.7; ΔH 191.0 - 202.1 = -11.1 kcal/mol

CC(C)CC(=O)OCS + O (water) -> CC(C)CC(=O)OCO + S (hydrogen sulfide); broken C-S in CC(C)CC(=O)OCS 74.5, O-H in O (water) 118.6; formed C-O in CC(C)CC(=O)OCO 100.6, S-H in S (hydrogen sulfide) 90.9; ΔH 193.1 - 191.5 = 1.6 kcal/mol